# Enthalpies of homolysis of CSCNC(=O)C(N)[N+](=O)[O-], calculated (isolated molecules, 298.15 K, machine-learned potential, ±0.5 kcal/mol)

| bond | radicals formed | enthalpy of homolysis (kcal/mol) |
| --- | --- | --- |
| N-H | CSC[N]C(=O)C(N)[N+](=O)[O-] + [H] | 106.7 |
| N-H | CSCNC(=O)C([NH])[N+](=O)[O-] + [H] | 103.8 |
| C-N | CSC[NH] + NC([C]=O)[N+](=O)[O-] | 101.3 |
| C-H | [CH2]SCNC(=O)C(N)[N+](=O)[O-] + [H] | 94.8 |
| C-H | CS[CH]NC(=O)C(N)[N+](=O)[O-] + [H] | 91.8 |
| C-N | [CH2]SC + [NH]C(=O)C(N)[N+](=O)[O-] | 91.5 |
| C-N | CSCNC(=O)[CH][N+](=O)[O-] + [NH2] | 87.0 |
| C-S | [CH3] + NC(C(=O)NC[S])[N+](=O)[O-] | 75.9 |
| C-H | CSCNC(=O)[C](N)[N+](=O)[O-] + [H] | 75.2 |
| C-C | CSCN[C]=O + N[CH][N+](=O)[O-] | 70.6 |
| C-S | C[S] + [CH2]NC(=O)C(N)[N+](=O)[O-] | 66.7 |
| C-N | CSCNC(=O)[CH]N + O=[N+][O-] | 44.2 |